# Deprotonation enthalpies (computed, isolated molecules, 298.15 K, machine-learned potential, ±0.5 kcal/mol)

## CC(=O)CC#CCC(F)(F)F

ion formed,atom,deprotonation enthalpy (kcal/mol)
CC(=O)[CH-]C#CCC(F)(F)F,C,345.1
[CH2-]C(=O)CC#CCC(F)(F)F,C,360.0

## C=Cc1ccc2nc(C(C)C)[nH]c2c1

ion formed,atom,deprotonation enthalpy (kcal/mol)
C=Cc1ccc2nc(C(C)C)[n-]c2c1,N,337.7

## CSCC(=O)NCc1ccccc1

ion formed,atom,deprotonation enthalpy (kcal/mol)
CSCC(=O)[N-]Cc1ccccc1,N,352.9
CS[CH-]C(=O)NCc1ccccc1,C,360.2

## COC(=O)CNC(=O)c1cccc(CO)c1

ion formed,atom,deprotonation enthalpy (kcal/mol)
COC(=O)C[N-]C(=O)c1cccc(CO)c1,N,346.7
COC(=O)[CH-]NC(=O)c1cccc(CO)c1,C,354.6
COC(=O)CNC(=O)c1cccc(C[O-])c1,O,362.7

## COCCC(C)C(N)=O

ion formed,atom,deprotonation enthalpy (kcal/mol)
COCCC(C)C([NH-])=O,N,358.7
COCC[C-](C)C(N)=O,C,375.5

## C=CNC(C=C)P(C)C

ion formed,atom,deprotonation enthalpy (kcal/mol)
C=C[N-]C(C=C)P(C)C,N,361.1

## CN(C)COC(=O)C(O)Cc1ccccc1

ion formed,atom,deprotonation enthalpy (kcal/mol)
CN(C)COC(=O)C([O-])Cc1ccccc1,O,361.7
CN(C)COC(=O)[C-](O)Cc1ccccc1,C,367.2

## CC(C)(C)c1ccncc1O

ion formed,atom,deprotonation enthalpy (kcal/mol)
CC(C)(C)c1ccncc1[O-],O,340.1

## CN(C)CC=CC(=O)CBr

ion formed,atom,deprotonation enthalpy (kcal/mol)
CN(C)CC=CC(=O)[CH-]Br,C,353.5

## CC(=O)OC(C)CCCc1ccccc1

ion formed,atom,deprotonation enthalpy (kcal/mol)
[CH2-]C(=O)OC(C)CCCc1ccccc1,C,365.4

## COC(=O)C1CCCCC1O

ion formed,atom,deprotonation enthalpy (kcal/mol)
COC(=O)[C-]1CCCCC1O,C,364.2
COC(=O)C1CCCCC1[O-],O,369.8